**Bonds broken and formed, calculated (gas phase, 298.15 K, bond dissociation enthalpies in kJ/mol, ±2 kJ/mol)**

CSc1ccc2nc(F)[nH]c2c1 + chloromethane (CCl) -> methane (C) + Fc1nc2ccc(SCCl)cc2[nH]1: ΔH -15.7 kJ/mol
  broken: H-C in CSc1ccc2nc(F)[nH]c2c1 390.2, C-Cl in chloromethane (CCl) 349.7
  formed: H-C in methane (C) 438.0, C-Cl in Fc1nc2ccc(SCCl)cc2[nH]1 317.6